Conformers of CO/C=C(/c1ccc(C)cc1)C1CC1, computed (isolated molecules, atoms numbered as in the SMILES, hydrogens last, from a machine-learned potential, ±0.1 kcal/mol):

conformer: shape | relative energy (kcal/mol)
- 1: C1-O2-C3-C4 180°; C3-C4-C5-C6 33°; C3-C4-C12-C13 -132° | 0.00
- 2: C1-O2-C3-C4 176°; C3-C4-C5-C6 -32°; C3-C4-C12-C13 133° | 0.00
- 3: C1-O2-C3-C4 171°; C3-C4-C5-C6 -43°; C3-C4-C12-C13 34° | 0.72
- 4: C1-O2-C3-C4 -42°; C3-C4-C5-C6 -145°; C3-C4-C12-C13 -60° | 3.10